Calculated conformers of CO[C@]12C[C@H](NCNO)N[C@H](S)[C@](O)(C(C)(C)C)[C@@]1(C#N)[C@H](O)C2 (gas phase, atoms numbered as in the SMILES, hydrogens last, machine-learned potential, ±0.4 kJ/mol)

conformer: shape | energy above the lowest (kJ/mol)
1: C1-O2-C3-C4 48°; C4-C5-N6-C7 173°; C5-N6-C7-N8 -163°; N6-C7-N8-O9 171°; C7-N8-O9-H35 126°; hydrogen bond O14-H···N10 2.00 Å | 0.0
2: C1-O2-C3-C4 -61°; C4-C5-N6-C7 -176°; C5-N6-C7-N8 -68°; N6-C7-N8-O9 76°; C7-N8-O9-H35 124°; hydrogen bond N6-H···O2 2.20 Å; hydrogen bond O23-H···O2 2.23 Å | 6.3
3: C1-O2-C3-C4 -55°; C4-C5-N6-C7 166°; C5-N6-C7-N8 63°; N6-C7-N8-O9 52°; C7-N8-O9-H35 127°; hydrogen bond N8-H···N10 2.24 Å | 7.8
4: C1-O2-C3-C4 -60°; C4-C5-N6-C7 169°; C5-N6-C7-N8 -75°; N6-C7-N8-O9 -79°; C7-N8-O9-H35 103°; hydrogen bond O23-H···O2 2.30 Å | 11.2
5: C1-O2-C3-C4 -146°; C4-C5-N6-C7 169°; C5-N6-C7-N8 -78°; N6-C7-N8-O9 -79°; C7-N8-O9-H35 105°; hydrogen bond O14-H···N10 1.97 Å | 14.7